Isomers, computed (isolated molecules, 298.15 K, machine-learned potential, ±0.4 kcal/mol)

C5H13O4PS:

isomer	relative enthalpy (kcal/mol)
CP(C)CC(O)(O)S(C)(=O)=O	68.0
COP(=O)(OC)OCCSC	2.8
COP(=O)(OC)OCCCS	0.0

C4H9NO5S:

isomer	relative enthalpy (kcal/mol)
C[S@](=O)COCOC[N+](=O)[O-]	106.7
NCCC(=O)COS(=O)(=O)O	9.0
CS(=O)(=O)COC(=O)NCO	5.4
COS(=O)(=O)OCNC(C)=O	4.9
CS(=O)(=O)N[C@H](CO)C(=O)O	2.1
CS(=O)(=O)N(CCO)C(=O)O	0.0

C15H13NO2:

isomer	relative enthalpy (kcal/mol)
CC#C/C=C/C=C\C=C/c1ccc([N+](=O)[O-])cc1	4.2
CC#C/C=C/C=C/C=C\c1ccc([N+](=O)[O-])cc1	2.5
CC#C/C=C/C=C\C=C\c1ccc([N+](=O)[O-])cc1	1.5
CC#C/C=C/C=C/C=C/c1ccc([N+](=O)[O-])cc1	0.0

C16H17N3O2:

isomer	relative enthalpy (kcal/mol)
OCc1ncccc1/N=C\c1cccc2c1C[C@H](NO)C2	5.0
OCc1ncccc1/N=C/c1cccc2c1C[C@H](NO)C2	0.0